**Bond lengths and angles (calculated, isolated molecules, atoms numbered as in the SMILES, hydrogens last)**

COC(=O)ON[C@@H]1C[C@@H]1C(C)=O:

bond: length (Å)
C1-O2: 1.431
O2-C3: 1.333
C3=O4: 1.198
C3-O5: 1.344
O5-N6: 1.451
N6-C7: 1.429
C7-C8: 1.479
C8-C9: 1.512
C9-C10: 1.482
C10-C11: 1.502
C10=O12: 1.218
C9-C7: 1.536

angle: value (degrees)
C1-O2-C3: 113.5
O2-C3-O4: 126.4
O2-C3-O5: 106.5
O4-C3-O5: 127.1
C3-O5-N6: 111.1
O5-N6-C7: 108.2
N6-C7-C8: 118.2
N6-C7-C9: 121.2
C8-C7-C9: 60.1
C7-C8-C9: 61.8
C8-C9-C10: 117.5
C8-C9-C7: 58.1
C10-C9-C7: 116.7
C9-C10-C11: 116.7

COC(=O)ON[C@@H]1C[C@H]1C(C)=O:

bond: length (Å)
C1-O2: 1.434
O2-C3: 1.325
C3=O4: 1.203
C3-O5: 1.344
O5-N6: 1.445
N6-C7: 1.434
C7-C8: 1.485
C8-C9: 1.511
C9-C10: 1.486
C10-C11: 1.504
C10=O12: 1.214
C9-C7: 1.510

angle: value (degrees)
C1-O2-C3: 113.8
O2-C3-O4: 126.7
O2-C3-O5: 107.6
O4-C3-O5: 125.7
C3-O5-N6: 112.7
O5-N6-C7: 107.7
N6-C7-C8: 115.2
N6-C7-C9: 115.2
C8-C7-C9: 60.6
C7-C8-C9: 60.6
C8-C9-C10: 117.7
C8-C9-C7: 58.9
C10-C9-C7: 116.1
C9-C10-C11: 116.4

NS(=O)(=O)c1cc2ccccc2cc1O:

bond: length (Å)
N1-S2: 1.633
S2=O3: 1.421
S2=O4: 1.435
S2-C5: 1.757
C5:C6: 1.373
C6:C7: 1.411
C7:C8: 1.417
C8:C9: 1.369
C9:C10: 1.414
C10:C11: 1.370
C11:C12: 1.418
C12:C13: 1.413
C13:C14: 1.371
C14-O15: 1.356
C14:C5: 1.424
C12:C7: 1.420

angle: value (degrees)
N1-S2-O3: 106.6
N1-S2-O4: 105.2
N1-S2-C5: 106.8
O3-S2-O4: 121.8
O3-S2-C5: 108.7
O4-S2-C5: 106.8
S2-C5-C6: 119.1
S2-C5-C14: 119.8
C6-C5-C14: 121.1
C5-C6-C7: 120.5
C6-C7-C8: 121.7
C6-C7-C12: 118.7
C8-C7-C12: 119.6
C7-C8-C9: 120.5

NC[C@@H](CS)CCO:

bond: length (Å)
N1-C2: 1.469
C2-C3: 1.528
C3-C4: 1.530
C4-S5: 1.816
C3-C6: 1.533
C6-C7: 1.524
C7-O8: 1.408

angle: value (degrees)
N1-C2-C3: 111.8
C2-C3-C4: 109.4
C2-C3-C6: 114.5
C4-C3-C6: 108.8
C3-C4-S5: 115.0
C3-C6-C7: 116.6
C6-C7-O8: 114.2